## Electron affinities of radicals, computed (gas phase, 298.15 K, ±2 kJ/mol)

{"radical": "N[C](N)C(=O)NCCF", "anion": "N[C-](N)C(=O)NCCF", "electron_affinity_kj_per_mol": 85.0}
{"radical": "N[C](N)C(=O)NCCc1ccccc1", "anion": "N[C-](N)C(=O)NCCc1ccccc1", "electron_affinity_kj_per_mol": 93.1}
{"radical": "N[C](O)C(=O)NCCc1ccccc1", "anion": "N[C-](O)C(=O)NCCc1ccccc1", "electron_affinity_kj_per_mol": 98.4}
{"radical": "N[C](N)C(=O)NCF", "anion": "N[C-](N)C(=O)NCF", "electron_affinity_kj_per_mol": 102.6}
{"radical": "N[C](O)C(=O)NCC(F)F", "anion": "N[C-](O)C(=O)NCC(F)F", "electron_affinity_kj_per_mol": 114.3}
{"radical": "N[C](O)C(=O)NCF", "anion": "N[C-](O)C(=O)NCF", "electron_affinity_kj_per_mol": 114.5}
{"radical": "N[C](O)C(=O)NCC=O", "anion": "N[C-](O)C(=O)NCC=O", "electron_affinity_kj_per_mol": 117.1}
{"radical": "N[C](O)C(=O)NCC(F)(F)F", "anion": "N[C-](O)C(=O)NCC(F)(F)F", "electron_affinity_kj_per_mol": 119.8}
{"radical": "N[C](O)C(=O)NCCO", "anion": "N[C-](O)C(=O)NCCO", "electron_affinity_kj_per_mol": 130.1}
{"radical": "[NH]C(N)C(=O)NCCF", "anion": "[NH-]C(N)C(=O)NCCF", "electron_affinity_kj_per_mol": 166.7}
{"radical": "[NH]C(N)C(=O)NCCc1ccccc1", "anion": "[NH-]C(N)C(=O)NCCc1ccccc1", "electron_affinity_kj_per_mol": 167.7}
{"radical": "[NH]C(N)C(=O)NCF", "anion": "[NH-]C(N)C(=O)NCF", "electron_affinity_kj_per_mol": 169.0}
{"radical": "[NH]C(O)C(=O)NCCc1ccccc1", "anion": "[NH-]C(O)C(=O)NCCc1ccccc1", "electron_affinity_kj_per_mol": 177.9}
{"radical": "N[C](O)C(=O)NCC(=O)O", "anion": "N[C-](O)C(=O)NCC(=O)O", "electron_affinity_kj_per_mol": 188.1}
{"radical": "[NH]C(O)C(=O)NCF", "anion": "[NH-]C(O)C(=O)NCF", "electron_affinity_kj_per_mol": 188.5}
{"radical": "[NH]C(O)C(=O)NCC=O", "anion": "[NH-]C(O)C(=O)NCC=O", "electron_affinity_kj_per_mol": 189.5}
{"radical": "NC(O)C(=O)N[CH]C(=O)O", "anion": "NC(O)C(=O)N[CH-]C(=O)O", "electron_affinity_kj_per_mol": 189.8}
{"radical": "[NH]C(O)C(=O)NCC(F)F", "anion": "[NH-]C(O)C(=O)NCC(F)F", "electron_affinity_kj_per_mol": 193.2}
{"radical": "[NH]C(O)C(=O)NCCl", "anion": "[NH-]C(O)C(=O)NCCl", "electron_affinity_kj_per_mol": 195.5}
{"radical": "[NH]C(O)C(=O)NCCO", "anion": "[NH-]C(O)C(=O)NCCO", "electron_affinity_kj_per_mol": 198.3}
{"radical": "NC(O)C(=O)N[CH]C=O", "anion": "NC(O)C(=O)N[CH-]C=O", "electron_affinity_kj_per_mol": 199.8}
{"radical": "[NH]C(O)C(=O)NCBr", "anion": "[NH-]C(O)C(=O)NCBr", "electron_affinity_kj_per_mol": 203.5}
{"radical": "[NH]C(O)C(=O)NCC(F)(F)F", "anion": "[NH-]C(O)C(=O)NCC(F)(F)F", "electron_affinity_kj_per_mol": 205.8}
{"radical": "[NH]C(O)C(=O)NCC(=O)O", "anion": "[NH-]C(O)C(=O)NCC(=O)O", "electron_affinity_kj_per_mol": 236.4}
{"radical": "NC(O)C(=O)NCC[O]", "anion": "NC(O)C(=O)NCC[O-]", "electron_affinity_kj_per_mol": 247.3}
{"radical": "NC([O])C(=O)NCCc1ccccc1", "anion": "NC([O-])C(=O)NCCc1ccccc1", "electron_affinity_kj_per_mol": 265.9}
{"radical": "NC([O])C(=O)NCC=O", "anion": "NC([O-])C(=O)NCC=O", "electron_affinity_kj_per_mol": 278.1}
{"radical": "NC([O])C(=O)NCF", "anion": "NC([O-])C(=O)NCF", "electron_affinity_kj_per_mol": 282.9}
{"radical": "NC([O])C(=O)NCC(F)F", "anion": "NC([O-])C(=O)NCC(F)F", "electron_affinity_kj_per_mol": 283.4}
{"radical": "NC([O])C(=O)NCC(F)(F)F", "anion": "NC([O-])C(=O)NCC(F)(F)F", "electron_affinity_kj_per_mol": 288.0}
{"radical": "NC([O])C(=O)NCC(=O)O", "anion": "NC([O-])C(=O)NCC(=O)O", "electron_affinity_kj_per_mol": 289.7}
{"radical": "NC([O])C(=O)NCCl", "anion": "NC([O-])C(=O)NCCl", "electron_affinity_kj_per_mol": 290.7}
{"radical": "NC([O])C(=O)NCCO", "anion": "NC([O-])C(=O)NCCO", "electron_affinity_kj_per_mol": 294.7}
{"radical": "NC(N)C(=O)[N]CCc1ccccc1", "anion": "NC(N)C(=O)[N-]CCc1ccccc1", "electron_affinity_kj_per_mol": 301.1}
{"radical": "NC([O])C(=O)NCBr", "anion": "NC([O-])C(=O)NCBr", "electron_affinity_kj_per_mol": 304.4}
{"radical": "NC(O)C(=O)[N]CCc1ccccc1", "anion": "NC(O)C(=O)[N-]CCc1ccccc1", "electron_affinity_kj_per_mol": 310.4}
{"radical": "NC(N)C(=O)[N]CCF", "anion": "NC(N)C(=O)[N-]CCF", "electron_affinity_kj_per_mol": 312.1}
{"radical": "NC(N)C(=O)[N]CF", "anion": "NC(N)C(=O)[N-]CF", "electron_affinity_kj_per_mol": 326.9}
{"radical": "NC(O)C(=O)[N]CF", "anion": "NC(O)C(=O)[N-]CF", "electron_affinity_kj_per_mol": 339.8}
{"radical": "NC(O)C(=O)[N]CC=O", "anion": "NC(O)C(=O)[N-]CC=O", "electron_affinity_kj_per_mol": 340.4}
{"radical": "NC(O)C(=O)[N]CCO", "anion": "NC(O)C(=O)[N-]CCO", "electron_affinity_kj_per_mol": 344.9}
{"radical": "NC(O)C(=O)[N]CCl", "anion": "NC(O)C(=O)[N-]CCl", "electron_affinity_kj_per_mol": 347.6}
{"radical": "NC(O)C(=O)[N]CC(F)F", "anion": "NC(O)C(=O)[N-]CC(F)F", "electron_affinity_kj_per_mol": 349.8}
{"radical": "NC(O)C(=O)[N]CC(F)(F)F", "anion": "NC(O)C(=O)[N-]CC(F)(F)F", "electron_affinity_kj_per_mol": 356.9}
{"radical": "NC(O)C(=O)[N]CBr", "anion": "NC(O)C(=O)[N-]CBr", "electron_affinity_kj_per_mol": 357.5}
{"radical": "NC(O)C(=O)[N]CC(=O)O", "anion": "NC(O)C(=O)[N-]CC(=O)O", "electron_affinity_kj_per_mol": 382.0}
{"radical": "NC(O)C(=O)NCC([O])=O", "anion": "NC(O)C(=O)NCC(=O)[O-]", "electron_affinity_kj_per_mol": 396.7}